**Geometry and vibrations, calculated (isolated molecules, Å, at the energy minimum)**

**CSc1cn[nH]c1N(C(=O)C/C=N/O)/C(S)=N/O/C=N/O, C9H12N6O4S2**

Harmonic vibrations (cm^-1): 10, 22, 37, 45, 59, 87, 89, 98, 102, 114, 118, 128, 158, 169, 179, 201, 226, 259, 283, 288, 310, 324, 331, 343, 357, 384, 396, 422, 442, 448, 482, 513, 522, 579, 602, 609, 645, 694, 706, 709, 723, 756, 856, 888, 894, 916, 934, 944, 971, 978, 985, 990, 997, 1012, 1039, 1096, 1122, 1143, 1198, 1203, 1215, 1268, 1278, 1284, 1316, 1343, 1352, 1355, 1371, 1430, 1437, 1443, 1473, 1479, 1490, 1525, 1590, 1646, 1699, 1724, 1742, 2709, 3044, 3069, 3129, 3138, 3139, 3148, 3195, 3256, 3646, 3818, 3849
Zero-point energy: 145.4 kcal/mol
Entropy at 298.15 K (vibrations below 60 cm^-1 counted as 60): 660.4 J/(mol K)
Rotational constants (GHz): 0.378, 0.197, 0.156

33
CSc1cn[nH]c1N(C(=O)C/C=N/O)/C(S)=N/O/C=N/O
H -0.809 -3.665 0.538
O 3.161 -2.422 1.020
C -2.111 1.537 -1.634
H -2.833 -1.405 -2.567
N -1.338 -0.579 -0.462
N -2.798 -0.418 -2.379
H 0.808 3.719 -1.120
H 0.180 3.010 -2.623
H 2.709 0.429 1.043
C 1.071 -2.689 0.379
H 3.597 -2.125 1.824
C -1.116 -1.945 -0.587
S -2.031 0.463 1.902
H -0.642 -2.203 1.527
N 0.416 0.302 0.672
H -1.193 1.167 2.673
O 4.135 0.870 2.929
C -0.848 0.111 0.675
S -1.361 2.859 -0.772
C -0.414 -2.649 0.561
N 1.806 -2.330 1.353
H 0.805 1.954 -1.324
H 4.444 1.142 3.795
O 0.846 0.895 1.861
C 0.271 2.875 -1.549
O -1.493 -2.560 -1.564
H -3.315 2.564 -3.209
N 2.742 1.050 3.044
C -2.982 1.653 -2.743
N -3.382 0.478 -3.198
C -2.028 0.163 -1.438
C 2.202 0.769 1.936
H 1.499 -3.020 -0.564

**CSc1cn[nH]c1N(C(=O)C/C=N/O)/C(S)=N/O/C=N\O, C9H12N6O4S2**

Harmonic vibrations (cm^-1): 21, 23, 34, 44, 61, 69, 93, 98, 101, 106, 122, 129, 149, 169, 173, 195, 241, 252, 285, 298, 323, 332, 344, 383, 388, 398, 416, 417, 436, 473, 513, 522, 560, 592, 610, 646, 671, 697, 713, 723, 736, 756, 873, 875, 888, 894, 922, 937, 944, 972, 978, 987, 997, 1011, 1035, 1096, 1121, 1141, 1175, 1200, 1214, 1266, 1278, 1315, 1324, 1343, 1352, 1354, 1372, 1395, 1436, 1441, 1472, 1479, 1491, 1525, 1589, 1644, 1700, 1735, 1743, 2700, 3043, 3070, 3128, 3137, 3139, 3147, 3247, 3256, 3645, 3830, 3846
Zero-point energy: 145.8 kcal/mol
Entropy at 298.15 K (vibrations below 60 cm^-1 counted as 60): 658.5 J/(mol K)
Rotational constants (GHz): 0.349, 0.214, 0.161

33
CSc1cn[nH]c1N(C(=O)C/C=N/O)/C(S)=N/O/C=N\O
H -1.414 -1.922 0.828
C 1.162 -3.757 -1.693
H -1.451 -3.681 0.516
H -1.724 2.388 -1.977
H 2.185 0.491 2.032
C -0.901 2.597 -1.297
N 1.130 -1.980 -2.833
N -1.245 1.708 3.745
C 0.575 0.773 -2.159
H 1.057 -1.390 -3.643
S 2.555 0.270 0.764
C -1.153 1.235 2.572
C 0.496 2.206 -1.664
H -1.234 -3.073 2.170
O -2.448 3.475 -0.002
H -2.021 1.181 1.936
H -0.218 2.072 5.247
N -0.184 0.372 0.736
C -1.014 -2.891 1.120
S 0.787 -2.897 0.966
O 0.022 0.786 2.055
C 0.930 0.133 0.155
H 1.241 -4.808 -1.475
N -1.092 3.182 -0.184
N 1.250 -3.319 -2.937
H -2.450 3.941 0.838
H 1.153 2.395 -0.818
C 0.962 -2.711 -0.762
C 0.952 -1.572 -1.561
H 0.828 2.806 -2.512
N 0.820 -0.215 -1.215
O -0.001 1.698 4.390
O 0.445 0.508 -3.337

**CSc1cn[nH]c1N(C(=O)C/C=N/O)/C(S)=N\O/C=N/O, C9H12N6O4S2**

Harmonic vibrations (cm^-1): 14, 17, 30, 42, 54, 61, 72, 84, 93, 108, 116, 123, 137, 163, 170, 190, 196, 236, 251, 297, 299, 311, 319, 324, 354, 364, 367, 400, 409, 435, 464, 509, 558, 586, 604, 610, 614, 645, 699, 706, 719, 754, 885, 887, 904, 928, 944, 954, 962, 978, 980, 994, 1007, 1015, 1038, 1113, 1122, 1144, 1198, 1207, 1234, 1241, 1259, 1276, 1285, 1328, 1349, 1355, 1384, 1433, 1436, 1444, 1463, 1473, 1492, 1517, 1589, 1651, 1710, 1720, 1751, 2693, 3049, 3056, 3109, 3146, 3151, 3156, 3195, 3257, 3648, 3844, 3851
Zero-point energy: 144.8 kcal/mol
Entropy at 298.15 K (vibrations below 60 cm^-1 counted as 60): 677.5 J/(mol K)
Rotational constants (GHz): 0.270, 0.209, 0.147

33
CSc1cn[nH]c1N(C(=O)C/C=N/O)/C(S)=N\O/C=N/O
C -3.005 -1.085 1.921
H 4.202 -1.412 3.602
N -4.014 -0.468 2.389
H -2.980 -2.167 1.862
H 3.443 -0.591 -2.332
H -2.080 0.789 1.568
H 2.720 -0.422 -0.709
N -0.566 0.239 -0.593
H 1.112 0.414 -4.890
H -1.867 -1.086 -2.597
O -4.998 -1.371 2.803
C 0.809 0.608 -2.684
O 3.816 -0.544 3.466
N -1.086 -0.501 -2.842
C -1.506 -0.589 0.020
H -0.962 -0.479 2.065
N -0.609 -0.464 -4.102
N 0.729 1.440 1.022
C -0.269 0.113 -1.961
N 2.818 -0.812 2.516
O 1.188 0.156 1.336
H 2.412 1.245 2.637
C 0.521 0.218 -4.012
O -2.025 -1.502 -0.588
C -1.845 -0.270 1.458
H -5.694 -0.792 3.119
C -0.115 1.413 0.063
C 2.208 0.261 2.236
H -1.109 2.591 -1.618
S -0.831 2.961 -0.361
S 2.216 1.477 -2.122
H 4.149 0.532 -1.151
C 3.223 0.097 -1.521

**CSc1cn[nH]c1N(C(=O)C/C=N/O)/C(S)=N\O/C=N\O, C9H12N6O4S2**

Harmonic vibrations (cm^-1): 21, 28, 29, 48, 58, 64, 77, 97, 109, 117, 122, 131, 134, 181, 189, 205, 213, 257, 264, 269, 303, 322, 342, 352, 396, 398, 403, 420, 431, 476, 508, 560, 562, 574, 582, 606, 635, 687, 703, 719, 749, 798, 876, 877, 884, 899, 927, 944, 966, 979, 983, 994, 1000, 1006, 1018, 1039, 1123, 1137, 1180, 1195, 1216, 1235, 1284, 1317, 1318, 1337, 1350, 1357, 1376, 1393, 1438, 1441, 1473, 1481, 1494, 1517, 1598, 1637, 1705, 1730, 1761, 2692, 3048, 3083, 3134, 3139, 3144, 3152, 3248, 3258, 3661, 3837, 3845
Zero-point energy: 145.6 kcal/mol
Entropy at 298.15 K (vibrations below 60 cm^-1 counted as 60): 661.6 J/(mol K)
Rotational constants (GHz): 0.301, 0.253, 0.188

33
CSc1cn[nH]c1N(C(=O)C/C=N/O)/C(S)=N\O/C=N\O
C 1.405 -1.349 -1.692
H -0.232 0.872 -2.683
H 0.388 -0.034 -4.091
N 0.955 -3.560 -1.418
N 0.072 -0.547 0.295
S 2.496 0.093 1.402
C 0.628 0.695 -3.323
O -2.282 2.640 -1.810
H -0.368 -3.247 0.113
H 0.927 1.631 -3.791
H -2.655 0.145 2.082
C -0.454 3.222 -0.728
O -1.861 -1.685 0.620
C -1.576 0.248 1.980
S 2.049 0.133 -2.350
C -0.929 -0.056 3.296
H 0.832 -1.985 4.691
H -1.370 1.277 1.696
H 2.223 -2.989 -2.975
N -1.371 3.658 -1.489
N -0.147 -1.054 3.405
H -2.902 3.102 -2.378
H 1.996 -0.917 2.128
O 0.339 -1.162 4.712
C 0.951 0.492 0.680
C 1.617 -2.671 -2.144
C 0.569 -1.510 -0.599
C -1.167 -0.735 0.906
H -1.146 0.574 4.153
N 0.746 1.740 0.475
O -0.408 1.930 -0.311
H 0.332 3.878 -0.392
N 0.342 -2.832 -0.464

**ON[C@H]1CC[C@H](O)CN1C[C@H]1N[C@@H](O)C[C@@H]1C(F)F, C11H21F2N3O3**

Harmonic vibrations (cm^-1): 25, 31, 63, 72, 85, 107, 111, 132, 155, 189, 210, 222, 230, 238, 273, 283, 308, 332, 365, 379, 389, 406, 432, 456, 488, 493, 511, 523, 545, 559, 607, 633, 673, 749, 779, 822, 849, 862, 893, 900, 907, 917, 975, 978, 989, 1015, 1027, 1030, 1046, 1060, 1088, 1096, 1104, 1111, 1133, 1136, 1142, 1152, 1171, 1185, 1208, 1222, 1228, 1239, 1243, 1254, 1274, 1293, 1314, 1324, 1332, 1342, 1346, 1354, 1363, 1378, 1380, 1394, 1396, 1401, 1406, 1414, 1418, 1431, 1442, 1448, 1456, 1479, 1486, 1490, 1494, 1498, 1508, 2951, 2958, 3013, 3027, 3038, 3044, 3045, 3054, 3068, 3075, 3076, 3105, 3107, 3110, 3131, 3147, 3477, 3572, 3829, 3829, 3848
Zero-point energy: 215.0 kcal/mol
Entropy at 298.15 K (vibrations below 60 cm^-1 counted as 60): 584.4 J/(mol K)
Rotational constants (GHz): 0.550, 0.241, 0.181

40
ON[C@H]1CC[C@H](O)CN1C[C@H]1N[C@@H](O)C[C@@H]1C(F)F
C -0.227 -1.220 3.162
H 1.699 -0.387 3.611
H -0.628 1.131 -3.661
H -0.072 2.698 -3.085
C 1.617 -1.401 1.708
C 0.586 -0.476 1.034
O -3.956 1.126 -1.234
H -0.848 0.470 2.200
H -2.302 -0.659 -0.354
N -0.513 -0.094 -1.253
H -1.795 0.965 0.096
F 3.344 0.210 1.804
C 0.209 1.096 -1.703
N -0.564 -0.469 1.966
H 1.642 -2.155 3.771
O -0.720 -2.546 3.063
C -2.692 0.856 -1.824
H 3.126 1.214 -1.405
N 1.506 0.812 -2.296
H -2.590 2.549 -3.163
O 2.473 0.524 -1.271
C -0.602 1.793 -2.792
H 1.131 -1.298 -0.867
H -1.588 -2.477 2.657
H 3.268 -1.094 0.311
C -2.019 2.112 -2.341
C 3.040 -1.050 1.373
H 0.400 1.802 -0.881
H -0.396 -1.884 -0.228
H -4.523 1.512 -1.903
C 1.287 -1.307 3.194
H 1.453 -2.426 1.367
H -0.655 -0.727 4.037
H 1.010 0.527 0.953
C 0.218 -0.990 -0.360
H -2.002 2.843 -1.528
H -2.795 0.128 -2.636
C -1.835 0.246 -0.736
F 3.888 -1.895 2.026
H 1.427 -0.060 -2.813

**O=CCC(=O)/C=C(/O)CCl, C6H7ClO3**

Harmonic vibrations (cm^-1): 19, 25, 84, 119, 140, 175, 252, 285, 295, 391, 472, 508, 540, 566, 617, 736, 769, 827, 843, 874, 927, 972, 1018, 1064, 1127, 1189, 1210, 1251, 1286, 1294, 1365, 1406, 1449, 1455, 1459, 1642, 1714, 1782, 2974, 3053, 3121, 3143, 3179, 3209, 3684
Zero-point energy: 77.9 kcal/mol
Entropy at 298.15 K (vibrations below 60 cm^-1 counted as 60): 431.8 J/(mol K)
Rotational constants (GHz): 3.159, 0.431, 0.397

17
O=CCC(=O)/C=C(/O)CCl
H 1.681 -0.535 -2.231
C -0.619 0.591 -0.262
O -1.901 1.981 1.067
C 0.497 -0.305 -0.500
C 0.039 0.945 2.139
H 1.216 -2.826 -1.130
H -1.906 2.344 1.964
H 1.074 1.156 1.900
C -0.846 1.174 0.937
O -0.012 -2.973 -2.721
C 0.677 -0.825 -1.914
Cl -0.426 1.984 3.518
O 1.280 -0.669 0.371
H -0.053 -0.435 -2.619
H -1.300 0.815 -1.069
C 0.625 -2.336 -1.921
H -0.025 -0.085 2.471